## Bonds broken and formed, computed (isolated molecules, 298.15 K, bond dissociation enthalpies in kJ/mol, ±2 kJ/mol)

CC(C)(C)C(O)C(=O)OCN + O (water) -> CC(C)(C)O (tert-butanol) + NCOC(=O)CO: ΔH 42 kJ/mol
  broken: C-C in CC(C)(C)C(O)C(=O)OCN 303, O-H in O (water) 496
  formed: C-O in CC(C)(C)O (tert-butanol) 402, C-H in NCOC(=O)CO 355